**Bond strengths (calculated, gas phase, 298.15 K, some bonds left out, ±3 kJ/mol)**

**C#Cc1ccc2cccc(C(F)(F)F)c2c1**

bond,radicals formed,bond dissociation enthalpy (kJ/mol)
C-C,[C]#C + FC(F)(F)c1cccc2cc[c]cc12,584.6
C-C,C#Cc1ccc2ccc[c]c2c1 + F[C](F)F,458.2
C-F,C#Cc1ccc2cccc([C](F)F)c2c1 + [F],492.9
C-H,[C]#Cc1ccc2cccc(C(F)(F)F)c2c1 + [H],548.7
C-H,C#Cc1[c]cc2cccc(C(F)(F)F)c2c1 + [H],478.3
C-H,C#Cc1c[c]c2cccc(C(F)(F)F)c2c1 + [H],474.8
C-H,C#Cc1ccc2[c]ccc(C(F)(F)F)c2c1 + [H],474.6
C-H,C#Cc1ccc2c[c]cc(C(F)(F)F)c2c1 + [H],475.2
C-H,C#Cc1ccc2cc[c]c(C(F)(F)F)c2c1 + [H],476.9
C-H,C#Cc1[c]c2c(C(F)(F)F)cccc2cc1 + [H],478.4

**NNC1CCCC1C(=O)O**

bond,radicals formed,bond dissociation enthalpy (kJ/mol)
N-N,[NH2] + [NH]C1CCCC1C(=O)O,273.6
C-N,[NH]N + O=C(O)C1[CH]CCC1,278.0
C-C,NNC1[CH]CCC1 + O=[C]O,382.4
C-O,NNC1CCCC1[C]=O + [OH],458.7
N-H,[NH]NC1CCCC1C(=O)O + [H],332.1
N-H,N[N]C1CCCC1C(=O)O + [H],329.3
C-H,NN[C]1CCCC1C(=O)O + [H],381.0
C-H,NNC1[CH]CCC1C(=O)O + [H],405.9
C-H,NNC1C[CH]CC1C(=O)O + [H],405.7
C-H,NNC1CC[CH]C1C(=O)O + [H],410.5
C-H,NNC1CCC[C]1C(=O)O + [H],375.8
O-H,NNC1CCCC1C([O])=O + [H],457.0

**CC(=O)NCC(C(=O)NCC#N)C(C)C**

bond,radicals formed,bond dissociation enthalpy (kJ/mol)
C-C,[CH3] + CC(C)C(CN[C]=O)C(=O)NCC#N,380.2
C-N,C[C]=O + CC(C)C(C[NH])C(=O)NCC#N,416.7
C-N,CC([NH])=O + [CH2]C(C(=O)NCC#N)C(C)C,421.8
C-C,[CH2]NC(C)=O + CC(C)[CH]C(=O)NCC#N,343.8
C-C,CC(=O)NC[CH]C(C)C + N#CCN[C]=O,391.5
C-N,CC(=O)NCC([C]=O)C(C)C + N#CC[NH],421.1
C-N,CC(=O)NCC(C([NH])=O)C(C)C + [CH2]C#N,372.3
C-C,[CH2]NC(=O)C(CNC(C)=O)C(C)C + [C]#N,469.3
C-C,CC(=O)NC[CH]C(=O)NCC#N + C[CH]C,349.9
C-C,C[CH]C(CNC(C)=O)C(=O)NCC#N + [CH3],366.4
C-H,[CH2]C(=O)NCC(C(=O)NCC#N)C(C)C + [H],412.0
N-H,CC(=O)[N]CC(C(=O)NCC#N)C(C)C + [H],462.5
C-H,CC(=O)NC[C](C(=O)NCC#N)C(C)C + [H],395.0
N-H,CC(=O)NCC(C(=O)[N]CC#N)C(C)C + [H],461.8
C-H,CC(=O)NCC(C(=O)N[CH]C#N)C(C)C + [H],361.2
C-H,C[C](C)C(CNC(C)=O)C(=O)NCC#N + [H],403.8
C-H,[CH2]C(C)C(CNC(C)=O)C(=O)NCC#N + [H],427.1